**Geometry (calculated, gas phase, Å, at the energy minimum)**

20
C8H9F3
C -1.9976 -0.7168 -0.0447
C -2.5897 0.6312 -0.3463
C 1.3555 -0.7124 0.7933
H 0.5090 -1.0333 1.3832
F 2.9748 -1.1115 2.4299
H -2.6762 0.9112 -1.3846
F 2.5674 -2.6950 1.0344
H 2.1298 0.4622 -0.7505
H 0.8889 1.8877 -2.1623
C -0.0043 0.8473 -0.5592
H -0.9122 2.2159 -1.8927
H -3.3836 0.9896 0.2899
C -1.2160 0.5405 0.2447
H -1.6681 -1.3105 -0.8842
C 1.2472 0.1888 -0.1860
C 2.6449 -1.3605 1.1531
F 3.6669 -0.9554 0.3952
H -1.1328 0.7997 1.2929
H -2.3913 -1.2759 0.7902
C -0.0126 1.6973 -1.5963
SMILES: C=C(/C=C/C(F)(F)F)C1CC1

15
C5H4F3NO2
H -0.0909 0.1344 -3.1416
F 0.8944 -1.6780 2.8344
F -1.1624 -2.1338 2.3991
C -0.1289 0.3348 0.3181
O 0.7499 2.2569 -2.5884
C -0.2744 -0.1803 -2.1272
C 0.0428 0.6140 -1.1077
F -0.5996 -0.1307 2.9629
H 0.3299 -1.7342 0.2226
O 0.9287 2.6366 -0.4615
N 0.6181 1.9414 -1.4185
H -0.3821 1.1639 0.9616
C 0.0192 -0.8891 0.8211
C -0.2150 -1.1962 2.2620
H -0.7297 -1.1397 -1.9369
SMILES: C=C(/C=C/C(F)(F)F)[N+](=O)[O-]

17
C5H7BF2O2
H 1.0800 -2.6666 -2.4920
F -1.0695 0.1907 3.4990
H -0.8642 -0.9888 1.1203
H 0.1997 1.8291 0.5237
C -1.4227 0.7528 2.3110
C 0.0714 0.7635 0.3514
H 2.0637 1.9078 -0.9495
B 0.4513 -1.1875 -1.4226
O -0.8102 -1.7081 -1.4124
C 1.8166 0.9180 -1.3150
O 1.4246 -1.8724 -2.0777
H 2.4048 0.5268 -2.1325
C -0.7183 0.0824 1.1910
H -1.4527 -1.1410 -0.9836
C 0.8215 0.1945 -0.7711
F -2.7700 0.5763 2.1920
H -1.2260 1.8225 2.3682
SMILES: C=C(/C=C/C(F)F)B(O)O

17
C5H7BF2O2
C -1.6420 -0.7963 1.5324
O -0.1222 2.0252 -0.4029
F 1.9919 0.6497 -1.9403
H -1.9567 -0.2005 2.3767
C -0.8623 -0.2691 0.5716
O -0.7821 1.9045 1.8284
H -0.6174 2.8471 1.7571
B -0.5553 1.2717 0.6448
C 0.6764 -1.1533 -1.2370
H 0.8197 -1.8579 -2.0456
C -0.4759 -1.1394 -0.5554
H 0.0323 1.5511 -1.2216
F 2.9857 -1.0511 -0.9993
H 1.8334 0.2209 -0.0017
H -1.9671 -1.8294 1.4974
C 1.8580 -0.2972 -0.9570
H -1.2164 -1.8761 -0.8478
SMILES: C=C(/C=C\C(F)F)B(O)O